**Reaction enthalpies from bond strengths, calculated (isolated molecules, 298.15 K, bond dissociation enthalpies in kJ/mol, ±2 kJ/mol)**

CCCC=CC(=O)CF + hydrogen bromide (Br) → CCCC=CC(=O)CBr + hydrogen fluoride (F)
Broken: C-F in CCCC=CC(=O)CF 434.6, Br-H in hydrogen bromide (Br) 364.7
Formed: C-Br in CCCC=CC(=O)CBr 262.1, F-H in hydrogen fluoride (F) 570.3
ΔH = 799.3 - 832.4 = -33.1 kJ/mol

CC(=O)Oc1nc(C2CC2)c[nH]1 + bromine (BrBr) → Brc1nc(C2CC2)c[nH]1 + CC(=O)OBr
Broken: C-O in CC(=O)Oc1nc(C2CC2)c[nH]1 443.8, Br-Br in bromine (BrBr) 192.5
Formed: C-Br in Brc1nc(C2CC2)c[nH]1 340.9, O-Br in CC(=O)OBr 177.8
ΔH = 636.3 - 518.7 = 117.6 kJ/mol